## Hydrogenation of the C=N bond with [H][H] by substituent, computed (isolated molecules, 298.15 K, ±2 kJ/mol)

substituent,molecule,product,reaction enthalpy (kJ/mol)
nitro,C=CCCC(=N)[N+](=O)[O-],C=CCCC(N)[N+](=O)[O-],-111.4
chloromethyl,C=CCCC(=N)CCl,C=CCCC(N)CCl,-95.2
H,C=CCCC=N,C=CCCCN,-91.7
benzyl,C=CCCC(=N)Cc1ccccc1,C=CCCC(N)Cc1ccccc1,-88.6
isopropyl,C=CCCC(=N)C(C)C,C=CCCC(N)C(C)C,-85.1
tert-butyl,C=CCCC(=N)C(C)(C)C,C=CCCC(N)C(C)(C)C,-82.6
hydroxy,C=CCCC(=N)O,C=CCCC(N)O,-53.9